# Computed deprotonation enthalpies (gas phase, 298.15 K, machine-learned potential, ±0.5 kcal/mol)

## CC(=O)C=CC1CC1Oc1ccccc1

| ion formed | atom | deprotonation enthalpy (kcal/mol) |
| --- | --- | --- |
| [CH2-]C(=O)C=CC1CC1Oc1ccccc1 | C | 361.6 |

## NC(=O)c1cccc(OCC=O)c1

| ion formed | atom | deprotonation enthalpy (kcal/mol) |
| --- | --- | --- |
| NC(=O)c1cccc(O[CH-]C=O)c1 | C | 343.3 |
| [NH-]C(=O)c1cccc(OCC=O)c1 | N | 349.6 |

## N#Cc1ccccc1CN

| ion formed | atom | deprotonation enthalpy (kcal/mol) |
| --- | --- | --- |
| N#Cc1ccccc1C[NH-] | N | 383.1 |

## CC(=O)Oc1ccc(C(=O)O)nn1

| ion formed | atom | deprotonation enthalpy (kcal/mol) |
| --- | --- | --- |
| CC(=O)Oc1ccc(C(=O)[O-])nn1 | O | 336.0 |

## CCc1cocc1OC(C)=O

| ion formed | atom | deprotonation enthalpy (kcal/mol) |
| --- | --- | --- |
| [CH2-]C(=O)Oc1cocc1CC | C | 362.3 |

## NCc1ccc2c(-c3ccccc3)c[nH]c2c1

| ion formed | atom | deprotonation enthalpy (kcal/mol) |
| --- | --- | --- |
| NCc1ccc2c(-c3ccccc3)c[n-]c2c1 | N | 340.8 |
| [NH-]Cc1ccc2c(-c3ccccc3)c[nH]c2c1 | N | 387.9 |

## NCC=CC(=O)O

| ion formed | atom | deprotonation enthalpy (kcal/mol) |
| --- | --- | --- |
| NCC=CC(=O)[O-] | O | 341.6 |

## CS(=O)(=O)C1C=N1

| ion formed | atom | deprotonation enthalpy (kcal/mol) |
| --- | --- | --- |
| [CH2-]S(=O)(=O)C1C=N1 | C | 363.8 |
| CS(=O)(=O)[C-]1C=N1 | C | 368.1 |

## COCC(N)CC(C)(C)C

| ion formed | atom | deprotonation enthalpy (kcal/mol) |
| --- | --- | --- |
| COCC([NH-])CC(C)(C)C | N | 388.6 |

## CC(=O)NCC(=O)N(C)CC1CC1

| ion formed | atom | deprotonation enthalpy (kcal/mol) |
| --- | --- | --- |
| CC(=O)[N-]CC(=O)N(C)CC1CC1 | N | 351.9 |
| CC(=O)N[CH-]C(=O)N(C)CC1CC1 | C | 362.1 |
| [CH2-]C(=O)NCC(=O)N(C)CC1CC1 | C | 371.2 |

## CS(=O)C1CCC(C=O)C1=O

| ion formed | atom | deprotonation enthalpy (kcal/mol) |
| --- | --- | --- |
| CS(=O)C1CC[C-](C=O)C1=O | C | 325.2 |
| CS(=O)[C-]1CCC(C=O)C1=O | C | 339.4 |